Isomers, calculated (isolated molecules, 298.15 K)

C7H8O2S (±0.009 eV)

isomer,relative enthalpy (eV)
CC#C[C@@H](O)/C=C/C(=O)S,0.000
CC#C[C@@H](O)/C=C\C(=O)S,0.058

C11H8N8O2S3 (±0.015 eV)

isomer,relative enthalpy (eV)
O=S(=O)(Nc1cncc(S/C=N/c2ccnnc2)n1)c1nncs1,0.000
O=S(=O)(Nc1cncc(S/C=N\c2ccnnc2)n1)c1nncs1,0.094

C6H13ClOSi (±0.018 eV)

isomer,relative enthalpy (eV)
C[Si](C)(C)C[C@@H](Cl)C=O,0.000
C[Si](C)(C)C/C(O)=C/Cl,0.064

C3H5FN2O4 (±0.02 eV)

isomer,relative enthalpy (eV)
O=C(NC[N+](=O)[O-])OCF,0.000
O=C(NCF)OC[N+](=O)[O-],0.082
N[C@@H](C(=O)OCF)[N+](=O)[O-],0.484
O=C(O)[C@@H](CF)N[N+](=O)[O-],0.656
O=C(CN[N+](=O)[O-])OCF,0.929

C7H11NO4 (±0.01 eV)

isomer,relative enthalpy (eV)
CC(=O)O[C@@H]1CCC[C@@H]1[N+](=O)[O-],0.000
CC(=O)O[C@@H]1CCC[C@H]1[N+](=O)[O-],0.019

C13H13F3N4 (±0.04 eV)

isomer,relative enthalpy (eV)
CNc1ccc(N[C@@H](c2ccccc2)C(F)(F)F)nn1,0.000
N#CC1CN([C@@H](Cc2cnc3c(n2)CC3)C(F)(F)F)C1,1.633

C14H19NO2Si (±0.012 eV)

isomer,relative enthalpy (eV)
C[Si](C)(C)/C(=C/c1ccc([N+](=O)[O-])cc1)C1CC1,0.000
C[Si](C)(C)/C(=C\c1ccc([N+](=O)[O-])cc1)C1CC1,0.044

C11H14O2 (±0.01 eV)

isomer,relative enthalpy (eV)
C#CC[C@@H]1C=CCC[C@H]1CC(=O)O,0.000
C#CC[C@@H]1C=CCC[C@@H]1CC(=O)O,0.014